Reaction thermochemistry (computed, gas phase, 298.15 K, machine-learned potential, ±3 kJ/mol)

reaction: reaction enthalpy (kJ/mol), Gibbs energy of reaction (kJ/mol)
N#CC1COC(C(=O)OCCl)C1 + Cl → COC(=O)C1CC(C#N)CO1 + ClCl: 118, 115
C#N + COC(=O)C1CC(C)CO1 → COC(=O)C1CC(C#N)CO1 + C: -33, -31
CC1CC(C#N)CO1 + COC=O → COC(=O)C1CC(C#N)CO1 + C: -21, -13
COC(=O)C1OCC(C#N)C1Cl + Cl → COC(=O)C1CC(C#N)CO1 + ClCl: 109, 105
CO + N#CC1COC(C(=O)O)C1 → COC(=O)C1CC(C#N)CO1 + O: -22, -18
COC(=O)C1CC(C(N)=O)CO1 → COC(=O)C1CC(C#N)CO1 + O: 84, 33
CC(=O)NC1CCC(=O)C(CN)C1Cl + Cl → CC(=O)NC1CCC(=O)C(CN)C1 + ClCl: 128, 125
CC(=O)O + NCC1CC(N)CCC1=O → CC(=O)NC1CCC(=O)C(CN)C1 + O: -22, -18
CC + NCC1CC(NC=O)CCC1=O → CC(=O)NC1CCC(=O)C(CN)C1 + C: -37, -37
COC1(O)CCC(NC(C)=O)CC1CN → CC(=O)NC1CCC(=O)C(CN)C1 + CO: 54, -5
CC(=O)NC1CC(Cl)C(=O)C(CN)C1 + Cl → CC(=O)NC1CCC(=O)C(CN)C1 + ClCl: 114, 112
CC(=O)NC1CCC(O)(O)C(CN)C1 → CC(=O)NC1CCC(=O)C(CN)C1 + O: 40, -13
CN=C1CCC(NC(C)=O)CC1CN + O → CC(=O)NC1CCC(=O)C(CN)C1 + CN: 0, -5
CC(=O)NC1CCC(=NO)C(CN)C1 + O → CC(=O)NC1CCC(=O)C(CN)C1 + NO: 42, 35
O=C(CO)C(O)CCCc1ccccc1 → O=C(C=CCCc1ccccc1)CO + O: 38, -12
O=C(CO)C(Br)C(Br)CCc1ccccc1 → O=C(C=CCCc1ccccc1)CO + BrBr: 104, 51
CN=C(C=CCCc1ccccc1)CO + O → O=C(C=CCCc1ccccc1)CO + CN: 3, -1
N#CC(O)(C=CCCc1ccccc1)CO → O=C(C=CCCc1ccccc1)CO + C#N: 37, -12
OCC(C=CCCc1ccccc1)=NO + O → O=C(C=CCCc1ccccc1)CO + NO: 36, 27
CCC=CC(=O)CO + Cc1ccccc1 → O=C(C=CCCc1ccccc1)CO + C: -13, 1
OCC(O)(O)C=CCCc1ccccc1 → O=C(C=CCCc1ccccc1)CO + O: 18, -32
O=C(C=CCCc1ccccc1[N+](=O)[O-])CO + O → O=C(C=CCCc1ccccc1)CO + O[N+](=O)[O-]: 116, 107
O=NOc1ccc([N+](=O)[O-])o1 + O → O=NOc1ccco1 + O[N+](=O)[O-]: 106, 100
O=NOc1ccc(Cl)o1 + Cl → O=NOc1ccco1 + ClCl: 110, 107
O=NOc1cc(Cl)co1 + Cl → O=NOc1ccco1 + ClCl: 108, 106
Oc1ccco1 + O=NO → O=NOc1ccco1 + O: -6, -3
O=NOc1cc([N+](=O)[O-])co1 + O → O=NOc1ccco1 + O[N+](=O)[O-]: 112, 107
CSCNC(=O)C(N)c1ccccc1[N+](=O)[O-] + O → CSCNC(=O)C(N)c1ccccc1 + O[N+](=O)[O-]: 122, 113
NC(C(=O)NCSCCl)c1ccccc1 + Cl → CSCNC(=O)C(N)c1ccccc1 + ClCl: 116, 110
CSCN + NC(C(=O)O)c1ccccc1 → CSCNC(=O)C(N)c1ccccc1 + O: -36, -26
CSC(Cl)NC(=O)C(N)c1ccccc1 + Cl → CSCNC(=O)C(N)c1ccccc1 + ClCl: 116, 113
CSCNC(=O)C(N)c1cccc(Cl)c1 + Cl → CSCNC(=O)C(N)c1ccccc1 + ClCl: 129, 124
CC(N)c1ccccc1 + CSCNC=O → CSCNC(=O)C(N)c1ccccc1 + C: -40, -27
CSCNC(=O)CN + Cc1ccccc1 → CSCNC(=O)C(N)c1ccccc1 + C: -19, -3
CSCNC(=O)C(N)c1cccc([N+](=O)[O-])c1 + O → CSCNC(=O)C(N)c1ccccc1 + O[N+](=O)[O-]: 133, 124
CC(C)c1cc([N+](=O)[O-])cc(-c2ccccc2)c1Cl + Cl → CC(C)c1cc(-c2ccccc2)cc([N+](=O)[O-])c1 + ClCl: 111, 107
CC + CCc1cc(-c2ccccc2)cc([N+](=O)[O-])c1 → CC(C)c1cc(-c2ccccc2)cc([N+](=O)[O-])c1 + C: -17, -11
CC(C)c1cc(N)cc(-c2ccccc2)c1 + 2 O → CC(C)c1cc(-c2ccccc2)cc([N+](=O)[O-])c1 + 3 [H][H]: 455, 442
CC(C)(Cl)c1cc(-c2ccccc2)cc([N+](=O)[O-])c1 + Cl → CC(C)c1cc(-c2ccccc2)cc([N+](=O)[O-])c1 + ClCl: 129, 123
CC(C)c1cc(-c2ccc(Cl)cc2)cc([N+](=O)[O-])c1 + Cl → CC(C)c1cc(-c2ccccc2)cc([N+](=O)[O-])c1 + ClCl: 122, 119
CC(C)c1cc(-c2cccc([N+](=O)[O-])c2)cc([N+](=O)[O-])c1 + O → CC(C)c1cc(-c2ccccc2)cc([N+](=O)[O-])c1 + O[N+](=O)[O-]: 126, 118
CC(C)c1cc(-c2ccc([N+](=O)[O-])cc2)cc([N+](=O)[O-])c1 + O → CC(C)c1cc(-c2ccccc2)cc([N+](=O)[O-])c1 + O[N+](=O)[O-]: 125, 119
CC(CCl)c1cc(-c2ccccc2)cc([N+](=O)[O-])c1 + Cl → CC(C)c1cc(-c2ccccc2)cc([N+](=O)[O-])c1 + ClCl: 119, 115
CC + CN(C=O)C[Si](C)(C)C → CC(=O)N(C)C[Si](C)(C)C + C: -26, -24
CC(=O)N(C)C(Cl)[Si](C)(C)C + Cl → CC(=O)N(C)C[Si](C)(C)C + ClCl: 134, 129
CC(=O)O + CNC[Si](C)(C)C → CC(=O)N(C)C[Si](C)(C)C + O: -25, -16
CC(=O)N(C)C[Si](C)(C)CCl + Cl → CC(=O)N(C)C[Si](C)(C)C + ClCl: 112, 106
C#C + CCC(=O)N(C)CBr → C#CCC(=O)N(C)CBr + C: -20, -20
C#CCC(=O)N(C)CCl + Br → C#CCC(=O)N(C)CBr + Cl: -10, -10
C#CC + CC(=O)N(C)CBr → C#CCC(=O)N(C)CBr + C: 1, 6
C#CCC(=O)N(CCl)CBr + Cl → C#CCC(=O)N(C)CBr + ClCl: 118, 114
C=CCC(=O)N(C)CBr → C#CCC(=O)N(C)CBr + [H][H]: 173, 135
C#CC(Cl)C(=O)N(C)CBr + Cl → C#CCC(=O)N(C)CBr + ClCl: 93, 89
C#CCC(=O)O + CNCBr → C#CCC(=O)N(C)CBr + O: -15, -8
C#CCC(=O)N(C)CN + Br → C#CCC(=O)N(C)CBr + N: -14, -18